## Computed conformers of CN(c1ccccc1)[C@H]1CCC[C@H]2CCCCC[C@H]21 (isolated molecules, atoms numbered as in the SMILES, hydrogens last, ±0.1 kcal/mol)

conformer: shape | energy above the lowest (kcal/mol)
- 1: C1-N2-C3-C4 2°; C1-N2-C9-C10 -30°; N2 on C9 equatorial; C14 on C13 equatorial; C18 on C19 axial | 0.00
- 2: C1-N2-C3-C4 -94°; C1-N2-C9-C10 59°; N2 on C9 equatorial; C14 on C13 equatorial; C18 on C19 axial | 1.20
- 3: C1-N2-C3-C4 -71°; C1-N2-C9-C10 179°; N2 on C9 equatorial; C14 on C13 equatorial; C18 on C19 axial | 1.65
- 4: C1-N2-C3-C4 4°; C1-N2-C9-C10 -29°; N2 on C9 equatorial; C14 on C13 equatorial; C18 on C19 axial | 3.05